## Proton affinities (calculated, gas phase, 298.15 K, from a machine-learned potential, ±2 kJ/mol)

### C[Si](C)(C)OC=CS(C)(=O)=O

ion formed	atom	proton affinity (kJ/mol)
C[Si](C)(C)OC=CS(C)(=O)=[OH+]	O	860

### C[Si](C)(C)OC=Cc1ccc(C#N)cc1

ion formed	atom	proton affinity (kJ/mol)
C[Si](C)(C)OC=Cc1ccc(C#[NH+])cc1	N	853
C[Si](C)(C)[OH+]C=Cc1ccc(C#N)cc1	O	795

### C[Si](C)(C)OC=Cc1ccc(Cl)cc1

ion formed	atom	proton affinity (kJ/mol)
C[Si](C)(C)[OH+]C=Cc1ccc(Cl)cc1	O	825

### C[Si](C)(C)OC=Cc1ccc(F)cc1

ion formed	atom	proton affinity (kJ/mol)
C[Si](C)(C)[OH+]C=Cc1ccc(F)cc1	O	827

### C[Si](C)(C)OC=Cc1ccc(N)cc1

ion formed	atom	proton affinity (kJ/mol)
C[Si](C)(C)OC=Cc1ccc([NH3+])cc1	N	908
C[Si](C)(C)[OH+]C=Cc1ccc(N)cc1	O	853

### C[Si](C)(C)OC=Cc1ccc([N+](=O)[O-])cc1

ion formed	atom	proton affinity (kJ/mol)
C[Si](C)(C)[OH+]C=Cc1ccc([N+](=O)[O-])cc1	O	801

### C[Si](C)(C)OC=Cc1ccco1

ion formed	atom	proton affinity (kJ/mol)
C[Si](C)(C)[OH+]C=Cc1ccco1	O	824

### C[Si](C)(C)OC=Cc1ccncc1

ion formed	atom	proton affinity (kJ/mol)
C[Si](C)(C)OC=Cc1cc[nH+]cc1	N	990
C[Si](C)(C)[OH+]C=Cc1ccncc1	O	813

### C#CCC=CP

ion formed	atom	proton affinity (kJ/mol)
C#CCC=C[PH3+]	P	867

### C=C(C)C=CP

ion formed	atom	proton affinity (kJ/mol)
C=C(C)C=C[PH3+]	P	875

### CC#CC=CP

ion formed	atom	proton affinity (kJ/mol)
CC#CC=C[PH3+]	P	873